**Cube of single atoms of S and Zn, Zn17S2, computed**

Start (Å):
Zn 0.05 0.06 -0.00
Zn 2.03 -0.07 0.08
Zn 4.09 0.03 -0.06
Zn 4.38 1.95 -0.03
Zn 4.21 3.76 -0.07
Zn 2.75 4.39 -0.07
Zn 0.70 4.30 0.05
Zn 0.03 2.87 0.01
Zn -0.06 0.09 3.19
Zn 2.94 -0.02 4.33
Zn 4.33 0.75 4.39
Zn 4.38 2.84 4.34
Zn 3.82 4.37 4.25
Zn 1.89 4.39 4.26
Zn 0.00 4.15 4.30
Zn 0.11 2.03 4.33
S 4.35 -0.06 2.17
Zn 4.41 4.45 2.02
S 0.08 4.39 2.13

Relaxed: Zn17S2
Energy released: 4156 kJ/mol, ±2%

Relaxed positions (Å):
Zn (-0.41, 0.70, 1.46); Zn (1.95, -0.21, 0.70); Zn (4.43, 0.94, 1.61); Zn (2.40, 2.46, 0.96); Zn (3.29, 4.53, -0.16); Zn (2.70, 5.58, 2.04); Zn (0.98, 5.26, -0.02); Zn (-1.37, 2.67, 0.53); Zn (0.91, -0.74, 2.96); Zn (3.21, -1.45, 2.74); Zn (5.21, 0.43, 4.36); Zn (3.93, 2.41, 4.02); Zn (4.48, 4.90, 3.77); Zn (2.04, 4.14, 4.08); Zn (0.39, 3.85, 2.26); Zn (1.46, 1.82, 3.35); S (5.41, -1.03, 2.54); Zn (4.63, 3.50, 1.66); S (-1.15, 4.91, 0.74)

Heated to 2200 K, 1.5 ps at each temperature: Zn11S2 and 6 Zn

* * *

**Ladder of single atoms of C and H, C9H8**

Start (Å):
C (0.05, -0.05, -0.07); C (0.02, 0.93, -0.01); C (0.05, 1.98, -0.06); C (0.07, 2.87, 0.04); H (0.07, 3.83, -0.01); H (0.03, 4.82, -0.05); H (0.06, 5.81, -0.09); H (2.01, 0.02, -0.00); C (1.99, 0.97, -0.01); H (2.00, 1.92, 0.04); C (1.91, 2.86, 0.03); H (1.94, 3.82, -0.00); H (2.11, 4.92, -0.03); C (1.98, 5.82, 0.02); C (1.04, 1.09, -0.08); H (1.05, 3.12, -0.02); C (1.02, 4.98, 0.08)

Relaxed: C6H4 and C3H4
Energy released: 1721 kcal/mol, ±2%

Relaxed positions (Å):
C (-0.36, -0.58, 0.83); C (-0.86, 0.53, 0.43); C (-0.50, 1.81, -0.10); C (-1.00, 2.97, -0.52); H (-2.06, 3.15, -0.50); H (0.98, 5.78, -0.80); H (2.15, 6.56, 0.37); H (2.41, -0.11, 0.39); C (1.96, 0.81, 0.08); H (2.57, 1.62, -0.29); C (1.97, 4.33, 0.62); H (1.60, 3.71, 1.41); H (3.63, 4.21, -0.94); C (2.80, 4.53, -0.35); C (0.65, 1.01, 0.12); H (-0.34, 3.74, -0.87); C (1.81, 5.64, -0.10)

* * *

**Stick-man of single atoms of O, O19**

Start (Å):
O (1.42, -0.03, -0.05); O (0.74, 1.16, 0.06); O (-0.72, 1.26, 0.01); O (-1.48, -0.06, 0.03); O (-0.71, -1.15, 0.12); O (0.70, -1.31, 0.02); O (0.06, -2.75, 0.03); O (0.02, -4.22, 0.01); O (-0.02, -5.56, -0.02); O (-3.22, -0.14, 0.05); O (-2.15, -0.99, -0.07); O (2.09, -2.19, -0.00); O (3.24, -1.76, -0.20); O (-2.40, -9.28, 0.12); O (-1.59, -8.14, -0.11); O (-1.00, -7.17, 0.11); O (1.01, -7.14, 0.00); O (1.68, -8.30, 0.01); O (2.28, -9.25, 0.08)

Relaxed: 2 O3, 6 O2 (oxygen) and O
Energy released: 795 kcal/mol, ±2%

Relaxed positions (Å):
O 1.55 0.25 -0.24
O 0.86 3.44 0.25
O -0.26 3.07 -0.01
O -2.27 0.65 -0.22
O -1.84 0.11 0.77
O 0.82 0.11 -1.19
O -0.58 -2.34 -0.10
O 0.21 -5.05 0.08
O 1.27 -5.39 0.55
O -5.41 0.05 -0.16
O -4.97 -1.07 -0.13
O 2.04 -2.84 -1.64
O 2.81 -2.75 -0.71
O -0.87 -10.23 0.18
O -0.95 -9.08 0.71
O -0.13 -8.20 0.30
O 2.79 -8.17 0.67
O 2.81 -9.37 0.26
O 2.04 -10.20 0.84

* * *

**Tree of single atoms of Al and O, Al6O6**

Start (Å):
O (-0.07, -0.03, -0.05); Al (0.12, 1.98, 0.02); O (-0.04, 3.87, -0.06); Al (-0.01, 6.04, -0.07); O (0.00, 7.85, -0.08); Al (0.02, 9.95, 0.07); O (-4.24, 4.32, -0.00); Al (-2.16, 3.53, -0.04); O (2.07, 3.55, -0.05); Al (4.26, 4.21, -0.05); O (-2.86, 7.75, -0.05); Al (2.94, 7.77, 0.09)

Relaxed: Al6O6
Energy released: 25.6 eV, ±2%